# Bonds broken and formed (calculated, gas phase, 298.15 K, bond dissociation enthalpies in kcal/mol, ±0.5 kcal/mol)

COCC=NCSC + hydrogen bromide, Br -> bromomethane, CBr + CSCN=CCO
Broken: C-O in COCC=NCSC 83.8, Br-H in hydrogen bromide, Br 87.2
Formed: C-Br in bromomethane, CBr 70.2, O-H in CSCN=CCO 108.4
ΔH = 171.0 - 178.6 = -7.6 kcal/mol

CCC(=O)N(C)CSC + methane, C -> CCC(=O)N(C)C + dimethyl sulfide, CSC
Broken: N-C in CCC(=O)N(C)CSC 83.4, C-H in methane, C 104.7
Formed: N-C in CCC(=O)N(C)C 88.1, C-H in dimethyl sulfide, CSC 93.5
ΔH = 188.1 - 181.6 = 6.5 kcal/mol